**Reaction enthalpies from bond strengths, calculated (gas phase, 298.15 K, bond dissociation enthalpies in kJ/mol, ±1.9 kJ/mol)**

NC(=O)CC(=O)Cl + N (ammonia) → NC(N)=O (urea) + CC(=O)Cl (acetyl chloride): ΔH -25.2 kJ/mol
  broken: C-C in NC(=O)CC(=O)Cl 341.5, N-H in N (ammonia) 448.6
  formed: C-N in NC(N)=O (urea) 405.5, C-H in CC(=O)Cl (acetyl chloride) 409.8